## Geometry and vibrations (computed, gas phase, Å, at the energy minimum)

### C[C@H](c1cccnc1)[C@@H]1C[C@H](N(C)C)c2[nH]ncc21, C15H20N4

39
C[C@H](c1cccnc1)[C@@H]1C[C@H](N(C)C)c2[nH]ncc21 C15H20N4
C -0.8627 -0.2501 1.8488
C 1.3042 1.7161 -0.5599
C 1.2059 0.1961 -2.3830
H -1.5860 0.2893 -1.4872
H 3.7293 -1.1392 1.1143
H 0.0564 3.0488 -3.4054
C 1.0195 -1.2425 0.8074
H -1.6938 1.2711 -0.0179
H 0.5835 3.6816 -1.0618
C -2.2274 0.5500 -0.6343
C 0.8832 0.6528 2.8283
H 1.5326 1.9675 0.4662
H 1.3750 -0.7889 -2.8060
H 4.1158 -0.0050 -0.1859
H -3.1252 1.0270 -1.0252
H -2.1755 0.8967 3.0608
C 1.5252 0.4272 -1.0444
C -0.2942 -1.7407 0.1243
C 3.3490 -0.3026 0.5278
C -1.5336 -1.2017 0.9225
N -1.2477 0.6223 2.7976
H -0.3127 -2.8273 0.0602
H -4.1942 -1.1239 -1.0933
N -0.1872 1.1981 3.4081
H 1.8612 0.9512 3.1673
C -3.3126 -1.5800 -0.6459
N -2.6244 -0.5960 0.1688
C 2.0614 -0.6953 -0.1916
H 1.5017 -2.0829 1.3151
H -3.6340 -2.4131 -0.0214
H -0.3424 -1.3598 -0.8964
H 2.2940 -1.5222 -0.8700
C 0.5024 -0.2637 1.8234
H -2.6866 -1.9756 -1.4589
N 0.6927 1.1033 -3.2165
H -1.9846 -2.0213 1.4885
C 0.7715 2.6758 -1.4093
C 0.4771 2.3236 -2.7209
H 3.1831 0.5336 1.2062

Harmonic vibrations (cm^-1): 40, 53, 72, 87, 92, 112, 132, 186, 214, 233, 244, 247, 260, 276, 284, 319, 341, 390, 405, 414, 477, 504, 529, 537, 575, 586, 626, 635, 665, 684, 709, 732, 782, 811, 834, 867, 875, 925, 948, 952, 970, 978, 993, 1006, 1014, 1027, 1042, 1061, 1065, 1071, 1101, 1108, 1118, 1122, 1148, 1155, 1187, 1196, 1210, 1224, 1235, 1249, 1260, 1281, 1283, 1304, 1312, 1324, 1334, 1341, 1362, 1389, 1398, 1412, 1417, 1444, 1454, 1462, 1471, 1485, 1491, 1502, 1502, 1508, 1512, 1515, 1525, 1556, 1618, 1625, 1637, 2956, 2976, 3016, 3024, 3027, 3039, 3064, 3072, 3079, 3111, 3114, 3119, 3122, 3127, 3144, 3173, 3193, 3207, 3243, 3684
Zero-point energy: 880 kJ/mol
Entropy at 298.15 K (vibrations below 60 cm^-1 counted as 60): 546.6 J/(mol K)
Rotational constants (GHz): 0.480, 0.377, 0.296

### C[C@H](c1cccnc1)[C@H]1C[C@H]2CCCC[C@]2(CN)N1, C16H25N3

44
C[C@H](c1cccnc1)[C@H]1C[C@H]2CCCC[C@]2(CN)N1 C16H25N3
H -0.2608 1.2867 3.0332
C 3.1221 -1.3647 -1.5651
H 1.8914 0.9813 -1.1052
N 2.0308 1.1804 1.0199
H 2.6285 -1.5501 -3.6608
C -1.0593 3.8000 1.1482
H 1.8061 2.1475 1.2096
C 0.2548 -1.3870 -1.1967
H -1.2897 0.1168 -0.9872
H 3.1812 -1.1638 0.5992
N 0.3783 -1.1372 1.1052
C 1.3559 0.7099 -0.1928
C 0.7896 -1.1151 -2.5889
C -0.7773 1.8233 2.2458
H -1.3986 -2.2266 0.9289
C 2.5004 -1.5299 -0.1721
H 0.1222 -1.5297 -3.3468
C -2.3725 1.9159 0.4902
C 2.1712 -1.7733 -2.6957
C -1.1333 -0.9395 -0.7620
H -3.5688 -1.7585 1.6951
C -3.4217 -0.7074 1.4499
C -1.9580 -0.3208 1.6474
H 0.8563 -0.0409 -2.7786
H -4.0740 -0.1109 2.0862
H 0.5788 -0.4460 1.8177
H 0.3829 1.1989 -0.2385
H 3.4285 -0.3261 -1.7119
H -0.7669 4.8367 1.0424
C -1.0587 -1.1997 0.7548
H 3.0346 1.1108 0.9290
H 4.0343 -1.9598 -1.6299
N -0.4333 3.1052 2.1016
H 0.2871 -2.4749 -1.0519
H 2.0306 -2.8577 -2.6576
C 1.1528 -0.8158 -0.0979
H -1.9313 -1.5086 -1.2379
H -2.5302 3.8650 -0.4142
H -3.1312 1.4708 -0.1382
H 2.3260 -2.5871 0.0399
H -3.7367 -0.5661 0.4160
C -2.0405 3.2544 0.3308
H -1.6827 -0.5625 2.6791
C -1.7188 1.1563 1.4594

Harmonic vibrations (cm^-1): 48, 56, 81, 106, 128, 138, 169, 213, 219, 243, 251, 265, 270, 296, 323, 348, 365, 378, 389, 418, 468, 474, 487, 504, 549, 566, 599, 618, 633, 660, 728, 735, 754, 804, 824, 825, 831, 853, 885, 894, 924, 935, 949, 956, 968, 970, 978, 990, 1004, 1032, 1041, 1050, 1066, 1078, 1084, 1092, 1102, 1113, 1129, 1132, 1146, 1161, 1174, 1180, 1211, 1214, 1234, 1250, 1266, 1277, 1281, 1285, 1288, 1317, 1330, 1339, 1349, 1360, 1366, 1371, 1376, 1379, 1384, 1402, 1411, 1416, 1424, 1452, 1462, 1489, 1492, 1502, 1502, 1509, 1510, 1514, 1515, 1519, 1619, 1637, 1661, 2982, 2989, 3019, 3021, 3024, 3032, 3036, 3039, 3039, 3053, 3070, 3072, 3078, 3085, 3095, 3104, 3113, 3121, 3160, 3173, 3190, 3207, 3512, 3524, 3600
Zero-point energy: 1040 kJ/mol
Entropy at 298.15 K (vibrations below 60 cm^-1 counted as 60): 539.6 J/(mol K)
Rotational constants (GHz): 0.638, 0.290, 0.251

### C[C@H](c1cccnc1)[C@@H]1C[C@H]2CCCC[C@]2(CN)N1, C16H25N3

44
C[C@H](c1cccnc1)[C@@H]1C[C@H]2CCCC[C@]2(CN)N1 C16H25N3
H -2.9684 0.7413 2.2538
H -0.0633 3.5482 2.3046
C 0.8908 1.6508 1.8908
H 0.2601 -2.6192 -3.5327
C -0.4042 -0.4154 -0.9286
C 1.2478 3.8371 0.6170
C 0.4500 -5.0332 0.7777
C -0.2734 -1.8167 -3.0254
H -1.7987 -3.1681 -0.9132
C -0.7856 -4.6330 0.2842
C 0.3911 3.3163 -0.5438
H 2.2957 3.6272 0.3836
N -1.9617 0.6928 2.1823
H 0.7594 3.7237 -1.4875
H 1.5391 1.5404 -0.5850
H -0.6451 3.6486 -0.4397
H -0.3747 -0.8035 1.1018
H -1.5951 1.0428 3.0576
H -1.3203 -2.1116 -2.9427
C -0.8479 -3.5014 -0.5171
H -0.2286 -0.9270 -3.6523
H -1.1935 1.3980 -1.8822
N 0.1335 -0.2340 0.4348
C -0.0180 1.1811 0.7616
C 0.3223 -2.8012 -0.8001
H -2.0985 1.2575 0.1946
H 1.1566 4.9209 0.7035
H -1.4720 -0.6750 -0.9056
H 0.5930 1.2259 2.8523
C -1.4909 1.5133 1.0633
C 0.9076 3.1830 1.9610
H 1.6329 3.5034 2.7105
H 1.8936 1.2726 1.6804
C -0.2286 0.9683 -1.6093
C 0.4761 1.8028 -0.5426
C 1.5022 -3.2913 -0.2420
N 1.5861 -4.3798 0.5256
H -1.6215 2.5845 1.2351
H 1.3693 -1.2378 -1.7600
C 0.3278 -1.5532 -1.6463
H -1.6750 -5.1979 0.5240
H 2.4324 -2.7660 -0.4249
H 0.5338 -5.9135 1.4020
H 0.3640 0.8986 -2.5210

Harmonic vibrations (cm^-1): 22, 31, 45, 70, 96, 144, 172, 207, 212, 220, 228, 241, 261, 273, 319, 337, 353, 370, 400, 410, 433, 478, 495, 508, 549, 568, 604, 608, 639, 667, 728, 741, 798, 816, 819, 839, 849, 857, 871, 902, 928, 943, 944, 962, 964, 968, 972, 1000, 1002, 1030, 1043, 1063, 1072, 1077, 1085, 1088, 1102, 1112, 1122, 1132, 1138, 1157, 1179, 1186, 1204, 1224, 1244, 1250, 1266, 1270, 1283, 1288, 1297, 1302, 1322, 1334, 1345, 1348, 1372, 1373, 1381, 1383, 1387, 1400, 1412, 1414, 1417, 1456, 1460, 1491, 1492, 1503, 1503, 1504, 1509, 1511, 1514, 1524, 1621, 1638, 1661, 2956, 3004, 3020, 3022, 3031, 3031, 3033, 3037, 3037, 3051, 3070, 3071, 3077, 3081, 3087, 3097, 3110, 3121, 3162, 3170, 3175, 3203, 3510, 3515, 3594
Zero-point energy: 1038 kJ/mol
Entropy at 298.15 K (vibrations below 60 cm^-1 counted as 60): 553.0 J/(mol K)
Rotational constants (GHz): 0.704, 0.220, 0.203

### C[C@H](c1cccnc1)[C@H]1CC[C@H]2[C@H](CC[C@H]2N)C1, C16H24N2

42
C[C@H](c1cccnc1)[C@H]1CC[C@H]2[C@H](CC[C@H]2N)C1 C16H24N2
H -3.3795 -1.6487 -0.5760
H 2.7961 -0.1143 4.3784
H -2.1906 -0.8605 -2.4324
H 2.7039 -3.1804 0.3028
C -1.6767 1.0286 -1.5864
H 1.2620 -3.2591 -0.7069
C 3.8171 0.0473 0.7395
N 4.6076 0.6288 1.6457
N -3.4876 2.8286 -1.2312
C 1.7106 -2.7605 0.1495
H -3.0624 3.1365 -0.3657
C -3.1573 1.4352 -1.4855
H -3.6310 1.1661 -2.4335
H -4.7642 0.2962 -0.5548
H 1.3440 -1.1895 2.6651
C 0.5452 0.9252 -0.4065
C 2.2549 -0.6830 2.3724
C -2.8173 -0.7353 -0.3860
H 1.1091 -2.9943 1.0297
H 4.1472 0.1197 -0.2910
C -3.7132 0.5196 -0.3842
H 2.3191 -1.0650 -1.0084
C 3.0595 -0.0855 3.3309
C 2.6303 -0.6218 1.0317
H -0.6216 -2.2566 -1.0650
C -0.4318 -1.2020 -1.2737
H -3.6556 1.0398 0.5735
H 1.0722 1.0845 -1.3548
H -0.6995 2.6773 -0.5983
C -0.8193 1.6008 -0.4633
H 4.8718 1.0339 3.6435
H -2.3308 -0.8614 0.5817
C 4.2224 0.5573 2.9207
C 1.7993 -1.2477 -0.0613
H -0.0930 -0.7240 0.7952
C -1.7673 -0.4967 -1.4912
C 0.4173 -0.5780 -0.1652
H -1.3202 1.4603 0.5005
H 1.1558 1.3817 0.3735
H -1.2473 1.3368 -2.5450
H -3.1270 3.4245 -1.9650
H 0.1482 -1.1645 -2.2029

Harmonic vibrations (cm^-1): 33, 38, 48, 83, 122, 136, 178, 190, 212, 233, 240, 270, 274, 302, 315, 364, 388, 409, 415, 460, 493, 532, 562, 601, 615, 625, 630, 657, 730, 784, 804, 809, 824, 839, 860, 864, 891, 913, 942, 945, 966, 968, 1002, 1004, 1007, 1017, 1041, 1042, 1059, 1064, 1073, 1079, 1086, 1114, 1125, 1135, 1141, 1158, 1181, 1193, 1214, 1230, 1239, 1252, 1256, 1262, 1271, 1284, 1302, 1308, 1314, 1327, 1338, 1344, 1352, 1360, 1362, 1377, 1385, 1391, 1405, 1412, 1416, 1430, 1459, 1484, 1492, 1496, 1500, 1502, 1511, 1516, 1518, 1619, 1638, 1657, 2990, 3001, 3004, 3012, 3016, 3018, 3022, 3035, 3035, 3046, 3058, 3068, 3069, 3079, 3092, 3109, 3114, 3128, 3152, 3172, 3177, 3204, 3494, 3582
Zero-point energy: 993 kJ/mol
Entropy at 298.15 K (vibrations below 60 cm^-1 counted as 60): 535.4 J/(mol K)
Rotational constants (GHz): 0.882, 0.211, 0.194